**Bonds broken and formed (calculated, isolated molecules, 298.15 K, bond dissociation enthalpies in kJ/mol, machine-learned potential, ±2 kJ/mol)**

N#CC(Cl)CO + ClCl -> N#CC(Cl)Cl + OCCl
Broken: C-C in N#CC(Cl)CO 329.1, Cl-Cl in ClCl 242.0
Formed: C-Cl in N#CC(Cl)Cl 276.9, C-Cl in OCCl 348.1
ΔH = 571.1 - 625.0 = -53.9 kJ/mol

C=CCOC(=O)C(N)N + C -> CN + C=CCOC(=O)CN
Broken: N-C in C=CCOC(=O)C(N)N 290.4, C-H in C 438.0
Formed: N-C in CN 352.4, C-H in C=CCOC(=O)CN 338.1
ΔH = 728.4 - 690.5 = 37.9 kJ/mol